## Conformers of Brc1cc(OC/C=N/[C@H]2CC[C@H]3CCNC[C@H]32)c2nnoc2c1, calculated (gas phase, atoms numbered as in the SMILES, hydrogens last, ±0.004 eV)

conformer: shape, ΔE (eV)
1: C3-C4-O5-C6 162°; C4-O5-C6-C7 -61°; O5-C6-C7-N8 -6°; C7-N8-C9-C10 120°; C11 on C12 axial; C9 on C17 equatorial, 0.000
2: C3-C4-O5-C6 3°; C4-O5-C6-C7 78°; O5-C6-C7-N8 -116°; C7-N8-C9-C10 132°; C11 on C12 axial; C9 on C17 equatorial, 0.033
3: C3-C4-O5-C6 0°; C4-O5-C6-C7 -72°; O5-C6-C7-N8 124°; C7-N8-C9-C10 113°; C11 on C12 axial; C9 on C17 equatorial, 0.043
4: C3-C4-O5-C6 -2°; C4-O5-C6-C7 -72°; O5-C6-C7-N8 128°; C7-N8-C9-C10 118°; C11 on C12 axial; C9 on C17 equatorial, 0.045
5: C3-C4-O5-C6 2°; C4-O5-C6-C7 178°; O5-C6-C7-N8 133°; C7-N8-C9-C10 118°; C11 on C12 axial; C9 on C17 equatorial, 0.105